Binding of pairs of molecules, computed (isolated molecules, best geometry found, against the relaxed molecules far apart, ±0.4 kJ/mol)

pair                                       binding energy (kJ/mol)
O[C@@H](Cl)CF with C (methane)             7.5
C=C (ethylene) with C=CC=O (acrolein)      9.1
CS (methanethiol) with CS (methanethiol)   13.0
BC[Si](C)(C)C with CC=O (acetaldehyde)     16.7
c1ccsc1 (thiophene) with O=CC=O (glyoxal)  18.4
O/N=C/Br with CC(C)=O (acetone)            40.2